## Enthalpies of isomers, calculated (isolated molecules, 298.15 K)

### C3H11BO4Si (±1.7 kJ/mol)

isomer: enthalpy above the lowest of these (kJ/mol)
OB(O)C[C@@H](O)[C@H](O)[SiH3]: 0.0
CO[C@@](O)(C[SiH3])B(O)O: 20.7
OB(O)COCOC[SiH3]: 80.4

### C6H9N (±0.7 kJ/mol)

CC#C/C=C(/C)N: 0.0
CC#C/C=C(\C)N: 9.4